# Calculated heats of reaction (isolated molecules, 298.15 K, ±4 kJ/mol)

reaction	type	heat of reaction (kJ/mol)
C[Si](C)(C)c1ccc(CNC2CCC3SCOC23)[nH]1 + OO ⇌ C[Si](C)(C)c1ccc(CNC2CCC3C2OCS3=O)[nH]1 + O	oxidation of the sulfur atom with hydrogen peroxide	-214
C[Si](C)(C)c1ccc(CNC2CCC3SCOC23)[nH]1 + ClCl ⇌ C[Si](C)(C)c1[nH]c(CNC2CCC3SCOC23)cc1Cl + Cl	chlorination of the aromatic ring	-122
C[Si](C)(C)c1ccc(CNC2CCC3SCOC23)[nH]1 + ClCl ⇌ C[Si](C)(C)c1cc(Cl)c(CNC2CCC3SCOC23)[nH]1 + Cl	chlorination of the aromatic ring	-114
C[Si](C)(C)c1ccc(CNC2CCC3SCOC23)[nH]1 + C ⇌ CNC1CCC2SCOC12 + Cc1ccc([Si](C)(C)C)[nH]1	exchange of groups with methane	30